Heats of reaction (computed, gas phase, 298.15 K, from a machine-learned potential, ±0.8 kcal/mol)

reaction	type	heat of reaction (kcal/mol)	Gibbs energy of reaction (kcal/mol)	log10 K
N=C(Cc1ccccc1)c1ccc(F)cc1 + nitric acid, O[N+](=O)[O-] ⇌ N=C(Cc1ccccc1)c1ccc(F)c([N+](=O)[O-])c1 + water, O	nitration of the aromatic ring with nitric acid	-23.6	-22.1	16.2
N=C(Cc1ccccc1)c1ccc(F)cc1 + nitric acid, O[N+](=O)[O-] ⇌ N=C(Cc1ccccc1)c1ccc(F)cc1[N+](=O)[O-] + water, O	nitration of the aromatic ring with nitric acid	-24.1	-21.8	16.0
N=C(Cc1ccccc1)c1ccc(F)cc1 + methane, C ⇌ Cc1ccc(F)cc1 + N=CCc1ccccc1	exchange of groups with methane	9.5	5.9	-4.3
N=C(Cc1ccccc1)c1ccc(F)cc1 + hydrogen, [H][H] ⇌ NC(Cc1ccccc1)c1ccc(F)cc1	hydrogenation of the C=N bond	-19.9	-11.3	8.3
N=C(Cc1ccccc1)c1ccc(F)cc1 + chlorine, ClCl ⇌ N=C(Cc1ccccc1)c1ccc(F)cc1Cl + hydrogen chloride, Cl	chlorination of the aromatic ring	-25.9	-25.2	18.5
N=C(Cc1ccccc1)c1ccc(F)cc1 + methane, C ⇌ CC(=N)c1ccc(F)cc1 + toluene, Cc1ccccc1	exchange of groups with methane	3.0	-0.2	0.2
N=C(Cc1ccccc1)c1ccc(F)cc1 + chlorine, ClCl ⇌ N=C(Cc1ccccc1Cl)c1ccc(F)cc1 + hydrogen chloride, Cl	chlorination of the aromatic ring	-29.6	-28.6	21.0
N=C(Cc1ccccc1)c1ccc(F)cc1 + chlorine, ClCl ⇌ N=C(c1ccc(F)cc1)C(Cl)c1ccccc1 + hydrogen chloride, Cl	chlorination of a saturated carbon	-27.4	-26.4	19.3
CC(C)CSCC#N + methane, C ⇌ hydrogen cyanide, C#N + CCSCC(C)C	exchange of groups with methane	8.0	7.4	-5.4
CC(C)CSCC#N + methane, C ⇌ ethane, CC + CCCSCC#N	exchange of groups with methane	4.5	3.2	-2.4
CC(C)CSCC#N + hydrogen peroxide, OO ⇌ CC(C)CS(=O)CC#N + water, O	oxidation of the sulfur atom with hydrogen peroxide	-50.9	-49.7	36.5
CC(C)CSCC#N + water, O ⇌ CC(C)CSCC(N)=O	addition of water to the C≡N bond	-20.1	-8.7	6.4
CC(C)CSCC#N + chlorine, ClCl ⇌ CC(C)C(Cl)SCC#N + hydrogen chloride, Cl	chlorination of a saturated carbon	-29.4	-28.8	21.1
CC(C)CSCC#N + chlorine, ClCl ⇌ CC(C)(Cl)CSCC#N + hydrogen chloride, Cl	chlorination of a saturated carbon	-31.7	-30.5	22.4
C#CCC(=O)c1cccc(F)c1 + nitric acid, O[N+](=O)[O-] ⇌ C#CCC(=O)c1ccc([N+](=O)[O-])c(F)c1 + water, O	nitration of the aromatic ring with nitric acid	-21.9	-20.6	15.1
C#CCC(=O)c1cccc(F)c1 + chlorine, ClCl ⇌ C#CCC(=O)c1ccc(Cl)c(F)c1 + hydrogen chloride, Cl	chlorination of the aromatic ring	-26.6	-26.1	19.1
C#CCC(=O)c1cccc(F)c1 + water, O ⇌ C#CCC(O)(O)c1cccc(F)c1	hydration of the carbonyl group	-6.0	5.7	-4.2
C#CCC(=O)c1cccc(F)c1 + chlorine, ClCl ⇌ C#CC(Cl)C(=O)c1cccc(F)c1 + hydrogen chloride, Cl	chlorination of a saturated carbon	-23.3	-22.6	16.6
C#CCC(=O)c1cccc(F)c1 + methylamine, CN ⇌ C#CCC(=NC)c1cccc(F)c1 + water, O	imine formation with methylamine	-1.0	0.3	-0.2
C#CCC(=O)c1cccc(F)c1 + nitric acid, O[N+](=O)[O-] ⇌ C#CCC(=O)c1cccc(F)c1[N+](=O)[O-] + water, O	nitration of the aromatic ring with nitric acid	-19.1	-17.4	12.7
C#CCC(=O)c1cccc(F)c1 + methane, C ⇌ ethylacetylene, C#CCC + O=Cc1cccc(F)c1	exchange of groups with methane	6.3	4.0	-2.9
C#CCC(=O)c1cccc(F)c1 + chlorine, ClCl ⇌ C#CCC(=O)c1cc(F)cc(Cl)c1 + hydrogen chloride, Cl	chlorination of the aromatic ring	-28.2	-27.6	20.2
O=Cc1cccc(NC(=O)CCO)c1 + water, O ⇌ Nc1cccc(C=O)c1 + O=C(O)CCO	hydrolysis of the C(=O)-N bond	1.8	0.0	-0.0
O=Cc1cccc(NC(=O)CCO)c1 + nitric acid, O[N+](=O)[O-] ⇌ O=Cc1cc(NC(=O)CCO)ccc1[N+](=O)[O-] + water, O	nitration of the aromatic ring with nitric acid	-23.5	-22.0	16.1
O=Cc1cccc(NC(=O)CCO)c1 + chlorine, ClCl ⇌ O=Cc1cccc(NC(=O)C(Cl)CO)c1 + hydrogen chloride, Cl	chlorination of a saturated carbon	-27.8	-26.7	19.6
O=Cc1cccc(NC(=O)CCO)c1 + hydrogen, [H][H] ⇌ O=C(CCO)Nc1cccc(CO)c1	hydrogenation of the C=O bond	-13.8	-5.5	4.1
O=Cc1cccc(NC(=O)CCO)c1 ⇌ O=CCC(=O)Nc1cccc(C=O)c1 + hydrogen, [H][H]	loss of hydrogen from the alcohol	19.1	10.0	-7.4
O=Cc1cccc(NC(=O)CCO)c1 + chlorine, ClCl ⇌ O=Cc1cc(NC(=O)CCO)ccc1Cl + hydrogen chloride, Cl	chlorination of the aromatic ring	-27.0	-26.5	19.4
O=Cc1cccc(NC(=O)CCO)c1 + methylamine, CN ⇌ CN=Cc1cccc(NC(=O)CCO)c1 + water, O	imine formation with methylamine	-5.0	-3.8	2.8
O=Cc1cccc(NC(=O)CCO)c1 + nitric acid, O[N+](=O)[O-] ⇌ O=Cc1ccc([N+](=O)[O-])c(NC(=O)CCO)c1 + water, O	nitration of the aromatic ring with nitric acid	-28.2	-26.6	19.5
c1ccc(-c2cc(C3CC3)ccn2)cc1 + hydrogen, [H][H] ⇌ CCCc1ccnc(-c2ccccc2)c1	opening of the three-membered ring with hydrogen	-35.4	-27.9	20.5
c1ccc(-c2cc(C3CC3)ccn2)cc1 + nitric acid, O[N+](=O)[O-] ⇌ O=[N+]([O-])c1cc(C2CC2)cc(-c2ccccc2)n1 + water, O	nitration of the aromatic ring with nitric acid	-30.1	-28.6	21.0
c1ccc(-c2cc(C3CC3)ccn2)cc1 + chlorine, ClCl ⇌ ClC1(c2ccnc(-c3ccccc3)c2)CC1 + hydrogen chloride, Cl	chlorination of a saturated carbon	-27.0	-26.3	19.3
c1ccc(-c2cc(C3CC3)ccn2)cc1 + hydrogen, [H][H] ⇌ CC(C)c1ccnc(-c2ccccc2)c1	opening of the three-membered ring with hydrogen	-36.3	-28.4	20.9
c1ccc(-c2cc(C3CC3)ccn2)cc1 + chlorine, ClCl ⇌ Clc1c(C2CC2)ccnc1-c1ccccc1 + hydrogen chloride, Cl	chlorination of the aromatic ring	-25.0	-24.4	17.9
c1ccc(-c2cc(C3CC3)ccn2)cc1 + nitric acid, O[N+](=O)[O-] ⇌ O=[N+]([O-])c1ccccc1-c1cc(C2CC2)ccn1 + water, O	nitration of the aromatic ring with nitric acid	-26.0	-24.3	17.8
c1ccc(-c2cc(C3CC3)ccn2)cc1 + chlorine, ClCl ⇌ ClC1CC1c1ccnc(-c2ccccc2)c1 + hydrogen chloride, Cl	chlorination of a saturated carbon	-26.6	-26.2	19.2
c1ccc(-c2cc(C3CC3)ccn2)cc1 + chlorine, ClCl ⇌ Clc1ccc(-c2cc(C3CC3)ccn2)cc1 + hydrogen chloride, Cl	chlorination of the aromatic ring	-29.7	-29.2	21.4
C[Si](C)(C)COCC1CCC1 + chlorine, ClCl ⇌ C[Si](C)(C)COCC1CCC1Cl + hydrogen chloride, Cl	chlorination of a saturated carbon	-32.3	-31.7	23.2
C[Si](C)(C)COCC1CCC1 + chlorine, ClCl ⇌ C[Si](C)(C)COC(Cl)C1CCC1 + hydrogen chloride, Cl	chlorination of a saturated carbon	-36.0	-35.3	25.9
C[Si](C)(C)COCC1CCC1 + methane, C ⇌ methylcyclobutane, CC1CCC1 + COC[Si](C)(C)C	exchange of groups with methane	6.0	3.2	-2.4
C[Si](C)(C)COCC1CCC1 + hydrogen, [H][H] ⇌ CCCCCOC[Si](C)(C)C	opening of the four-membered ring with hydrogen	-34.0	-27.0	19.8
C[Si](C)(C)COCC1CCC1 + hydrogen, [H][H] ⇌ CCC(C)COC[Si](C)(C)C	opening of the four-membered ring with hydrogen	-35.1	-28.0	20.5